# Calculated conformers of C=CC[C@H](CC1CC1)OC(C)=O (gas phase, atoms numbered as in the SMILES, hydrogens last, ±0.4 kJ/mol)

{"conformer": "1", "shape": "C1-C2-C3-C4 -122°; C2-C3-C4-C5 56°; C3-C4-C5-C6 64°; C4-C5-C6-C7 78°; C3-C4-O9-C10 -153°", "relative_energy_kj_per_mol": 0.0}
{"conformer": "2", "shape": "C1-C2-C3-C4 8°; C2-C3-C4-C5 -172°; C3-C4-C5-C6 -179°; C4-C5-C6-C7 89°; C3-C4-O9-C10 -137°", "relative_energy_kj_per_mol": 0.8}
{"conformer": "3", "shape": "C1-C2-C3-C4 -119°; C2-C3-C4-C5 -174°; C3-C4-C5-C6 69°; C4-C5-C6-C7 -162°; C3-C4-O9-C10 -151°", "relative_energy_kj_per_mol": 2.3}
{"conformer": "4", "shape": "C1-C2-C3-C4 -120°; C2-C3-C4-C5 57°; C3-C4-C5-C6 171°; C4-C5-C6-C7 85°; C3-C4-O9-C10 -86°", "relative_energy_kj_per_mol": 2.3}
{"conformer": "5", "shape": "C1-C2-C3-C4 119°; C2-C3-C4-C5 -176°; C3-C4-C5-C6 -56°; C4-C5-C6-C7 92°; C3-C4-O9-C10 -154°", "relative_energy_kj_per_mol": 3.2}